Reaction thermochemistry (calculated, gas phase, 298.15 K, from a machine-learned potential, ±0.5 kcal/mol):

reaction                                         ΔH (kcal/mol)  Gibbs energy of reaction (kcal/mol)
CC(Br)CC(F)(F)F + C = CCC(C)Br + FC(F)F          6.9            5.1
CC(Br)CC(F)(F)F = CC=CC(F)(F)F + Br              17.3           6.0
CC(Br)CC(F)(F)F + ClCl = FC(F)(F)CC(Br)CCl + Cl  -26.6          -26.0
CC(Br)CC(F)(F)F + Cl = CC(Cl)CC(F)(F)F + Br      1.7            1.7
SC=CCBr + [H][H] = SCCCBr                        -29.0          -20.2
SC=CCBr + O = OC(S)CCBr                          -11.6          -0.3
SC=CCBr + C = CBr + CC=CS                        3.9            2.4
SC=CCBr + BrBr = SC(Br)C(Br)CBr                  -25.3          -13.6
OCCNCBr + ClCl = OCC(Cl)NCBr + Cl                -31.8          -31.0
OCCNCBr + Cl = OCCNCCl + Br                      2.3            2.3
OCCNCBr = C=CNCBr + O                            6.1            -4.8
OCCNCBr = O=CCNCBr + [H][H]                      18.1           9.5
C=CCCCCCCl + BrBr = ClCCCCCC(Br)CBr              -29.7          -16.8
C=CCCCCCCl + C=CC=C = ClCCCCCC1CC=CCC1           -39.3          -24.3
C=CCCCCCCl + O = OCCCCCCCCl                      -8.0           3.0
C=CCCCCCCl = C=CCCCC=C + Cl                      14.5           4.5